Calculated positions (Å) and forces (meV/Å, ±9), a distorted molecule. Atoms in the order of the SMILES, hydrogens last

**O=C(C[C@@H]1CO1)C[C@H](O)C1CCC1**

Energy above the relaxed shape: 10972 meV

O1: at (0.816, -2.129, 1.174); force (2903, -431, 4206)
C2: at (0.193, -1.909, 0.222); force (-1930, -1039, -3586)
C3: at (0.318, -3.127, -0.867); force (-4780, 2812, -1889)
C4: at (1.334, -2.832, -1.947); force (3103, 6202, 11104)
C5: at (2.721, -2.204, -1.443); force (-3628, -2662, -792)
O6: at (1.791, -1.485, -2.089); force (-2626, 1730, -1204)
C7: at (-0.658, -0.566, 0.129); force (2211, -7071, -8092)
C8: at (-0.223, 0.317, 1.042); force (-377, 6031, 4145)
O9: at (-0.599, -0.210, 2.362); force (-4404, 4401, -2862)
C10: at (-1.037, 1.690, 0.680); force (-3422, -6919, 5416)
C11: at (-0.785, 2.991, 1.428); force (2039, -10723, 23604)
C12: at (-1.092, 3.478, 0.404); force (-2866, 20203, -17510)
C13: at (-0.833, 2.486, -0.515); force (-2916, -3834, -4454)
H14: at (0.225, -4.136, -0.348); force (633, 1458, -837)
H15: at (-0.705, -2.952, -1.592); force (1908, -956, 2120)
H16: at (1.264, -3.383, -2.665); force (-112, -5634, -8547)
H17: at (3.384, -2.616, -2.041); force (3949, -1218, -2428)
H18: at (2.875, -2.141, -0.442); force (268, 570, 2753)
H19: at (-0.478, -0.408, -0.994); force (393, 1020, 1270)
H20: at (-1.619, -0.921, -0.044); force (-2428, -85, 1163)
H21: at (0.830, 0.638, 1.010); force (-162, -727, -17)
H22: at (0.094, -0.642, 2.678); force (4606, -2965, 1901)
H23: at (-2.205, 1.297, 0.860); force (2773, 1307, -612)
H24: at (0.175, 2.955, 1.864); force (1381, 428, -5)
H25: at (-1.517, 3.278, 2.609); force (1897, -911, -3424)
H26: at (-2.013, 3.956, 0.263); force (-1946, -149, 89)
H27: at (-0.515, 4.545, 0.249); force (-673, -1384, -368)
H28: at (-1.573, 2.284, -1.317); force (593, 350, 254)
H29: at (0.085, 2.254, -0.848); force (3618, 196, -1396)